Isomers (calculated, gas phase, 298.15 K)

C5H9NO2 (±0.18 kcal/mol):

{"isomer": "C=C[C@H](N)O/C=C\\O", "delta_h_relative_to_the_lowest_isomer_listed_kcal_per_mol": 0.0}
{"isomer": "C=C[C@H](N)O/C=C/O", "delta_h_relative_to_the_lowest_isomer_listed_kcal_per_mol": 4.7}

C4H10BClO4 (±0.5 kcal/mol):

{"isomer": "OB(O)[C@H](O)[C@H](O)CCCl", "delta_h_relative_to_the_lowest_isomer_listed_kcal_per_mol": 0.0}
{"isomer": "COC(Cl)(CB(O)O)OC", "delta_h_relative_to_the_lowest_isomer_listed_kcal_per_mol": 7.1}
{"isomer": "CO[C@](O)(CCCl)B(O)O", "delta_h_relative_to_the_lowest_isomer_listed_kcal_per_mol": 8.5}
{"isomer": "OB(O)COCOCCCl", "delta_h_relative_to_the_lowest_isomer_listed_kcal_per_mol": 16.6}